**Reaction enthalpies from bond strengths (calculated, gas phase, 298.15 K, bond dissociation enthalpies in kcal/mol, machine-learned potential, ±0.5 kcal/mol)**

CCCc1ccc(OC)cc1 + water (O) → COc1ccc(O)cc1 + propane (CCC)
Broken: C-C in CCCc1ccc(OC)cc1 103.3, O-H in water (O) 118.6
Formed: C-O in COc1ccc(O)cc1 110.8, C-H in propane (CCC) 101.4
ΔH = 221.9 - 212.2 = 9.7 kcal/mol

CCCc1ccco1 + water (O) → 1-propanol (CCCO) + furan (c1ccoc1)
Broken: C-C in CCCc1ccco1 112.1, O-H in water (O) 118.6
Formed: C-O in 1-propanol (CCCO) 94.0, C-H in furan (c1ccoc1) 119.9
ΔH = 230.7 - 213.9 = 16.8 kcal/mol